Calculated electron affinities of radicals (gas phase, 298.15 K, ±1.9 kJ/mol)

radical: anion; electron affinity (kJ/mol)
[NH]CCOC(=O)CCl: [NH-]CCOC(=O)CCl; 138.2
NCCOC(=O)[CH]Cl: NCCOC(=O)[CH-]Cl; 199.1